Reaction thermochemistry, computed (isolated molecules, 298.15 K, ±0.03 eV):

| reaction | type | ΔH (eV) |
| --- | --- | --- |
| OCCCc1ccco1 + ClCl (chlorine) = OCC(Cl)Cc1ccco1 + Cl (hydrogen chloride) | chlorination of a saturated carbon | -1.378 |
| OCCCc1ccco1 + O[N+](=O)[O-] (nitric acid) = O=[N+]([O-])c1ccc(CCCO)o1 + O (water) | nitration of the aromatic ring with nitric acid | -1.152 |
| OCCCc1ccco1 = O=CCCc1ccco1 + [H][H] (hydrogen) | loss of hydrogen from the alcohol | 0.749 |
| OCCCc1ccco1 + C (methane) = CCO (ethanol) + CCc1ccco1 (2-ethylfuran) | exchange of groups with methane | 0.160 |